Acidities of CC(=O)CCO[N+](=O)[O-], computed (isolated molecules, 298.15 K, machine-learned potential, ±0.5 kcal/mol)

ion formed	atom	deprotonation enthalpy (kcal/mol)
[CH2-]C(=O)CCO[N+](=O)[O-]	C	355.8